# Calculated electron affinities of radicals (isolated molecules, 298.15 K, from a machine-learned potential, ±1.9 kJ/mol)

radical: anion | electron affinity (kJ/mol)
CC=CCO[O]: CC=CCO[O-] | 125
C1CC[N]C2CC2CC1: C1CC[N-]C2CC2CC1 | 82
CC(=O)OOC(=O)[CH]F: CC(=O)OOC(=O)[CH-]F | 235
C[C](C=O)C[SiH3]: C[C-](C=O)C[SiH3] | 160
[C]#CCC(N)C(=O)O: [C-]#CCC(N)C(=O)O | 341
C#CC[C](N)C(=O)O: C#CC[C-](N)C(=O)O | 117
C#CCC(N)C([O])=O: C#CCC(N)C(=O)[O-] | 359